Calculated conformers (isolated molecules, atoms numbered as in the SMILES, hydrogens last, ±0.004 eV)

C=C[C@H](O/C=C/O)[S@](C)=O

| conformer | shape | ΔE (eV) |
| --- | --- | --- |
| 1 | C1-C2-C3-O4 -3°; C2-C3-O4-C5 156°; C3-O4-C5-C6 -130°; C5-C6-O7-H17 -1°; C2-C3-S8-C9 56° | 0.000 |
| 2 | C1-C2-C3-O4 -134°; C2-C3-O4-C5 154°; C3-O4-C5-C6 -128°; C5-C6-O7-H17 1°; C2-C3-S8-C9 -70° | 0.020 |
| 3 | C1-C2-C3-O4 -1°; C2-C3-O4-C5 90°; C3-O4-C5-C6 -17°; C5-C6-O7-H17 -1°; C2-C3-S8-C9 63° | 0.020 |
| 4 | C1-C2-C3-O4 -4°; C2-C3-O4-C5 156°; C3-O4-C5-C6 -140°; C5-C6-O7-H17 -165°; C2-C3-S8-C9 57° | 0.028 |
| 5 | C1-C2-C3-O4 -120°; C2-C3-O4-C5 -48°; C3-O4-C5-C6 136°; C5-C6-O7-H17 -1°; C2-C3-S8-C9 174° | 0.046 |

C=C[C@H](O/C=C/O)[S@@](C)=O

| conformer | shape | ΔE (eV) |
| --- | --- | --- |
| 1 | C1-C2-C3-O4 1°; C2-C3-O4-C5 155°; C3-O4-C5-C6 -131°; C5-C6-O7-H17 0°; C2-C3-S8-C9 72° | 0.000 |
| 2 | C1-C2-C3-O4 -159°; C2-C3-O4-C5 156°; C3-O4-C5-C6 -131°; C5-C6-O7-H17 0°; C2-C3-S8-C9 65° | 0.030 |
| 3 | C1-C2-C3-O4 0°; C2-C3-O4-C5 134°; C3-O4-C5-C6 56°; C5-C6-O7-H17 -2°; C2-C3-S8-C9 77° | 0.048 |
| 4 | C1-C2-C3-O4 4°; C2-C3-O4-C5 88°; C3-O4-C5-C6 135°; C5-C6-O7-H17 0°; C2-C3-S8-C9 -168° | 0.094 |
| 5 | C1-C2-C3-O4 -120°; C2-C3-O4-C5 -50°; C3-O4-C5-C6 134°; C5-C6-O7-H17 -1°; C2-C3-S8-C9 -66° | 0.111 |

C=C[C@H](O/C=C\O)[S@](C)=O

| conformer | shape | ΔE (eV) |
| --- | --- | --- |
| 1 | C1-C2-C3-O4 -125°; C2-C3-O4-C5 6°; C3-O4-C5-C6 -93°; C5-C6-O7-H17 7°; C2-C3-S8-C9 178°; hydrogen bond O7-H···O10 1.77 Å | 0.000 |
| 2 | C1-C2-C3-O4 -124°; C2-C3-O4-C5 -51°; C3-O4-C5-C6 -110°; C5-C6-O7-H17 17°; C2-C3-S8-C9 -79°; hydrogen bond O7-H···O10 1.85 Å | 0.044 |
| 3 | C1-C2-C3-O4 -5°; C2-C3-O4-C5 169°; C3-O4-C5-C6 154°; C5-C6-O7-H17 3°; C2-C3-S8-C9 61° | 0.102 |
| 4 | C1-C2-C3-O4 -132°; C2-C3-O4-C5 154°; C3-O4-C5-C6 -138°; C5-C6-O7-H17 0°; C2-C3-S8-C9 -69° | 0.141 |
| 5 | C1-C2-C3-O4 -120°; C2-C3-O4-C5 -52°; C3-O4-C5-C6 148°; C5-C6-O7-H17 -2°; C2-C3-S8-C9 170° | 0.162 |

C=C[C@H](O/C=C\O)SC

| conformer | shape | ΔE (eV) |
| --- | --- | --- |
| 1 | C1-C2-C3-O4 11°; C2-C3-O4-C5 169°; C3-O4-C5-C6 -140°; C5-C6-O7-H16 2°; C2-C3-S8-C9 62° | 0.000 |
| 2 | C1-C2-C3-O4 148°; C2-C3-O4-C5 166°; C3-O4-C5-C6 -152°; C5-C6-O7-H16 0°; C2-C3-S8-C9 64° | 0.061 |
| 3 | C1-C2-C3-O4 -128°; C2-C3-O4-C5 168°; C3-O4-C5-C6 -145°; C5-C6-O7-H16 1°; C2-C3-S8-C9 59° | 0.064 |
| 4 | C1-C2-C3-O4 -123°; C2-C3-O4-C5 -61°; C3-O4-C5-C6 143°; C5-C6-O7-H16 -1°; C2-C3-S8-C9 -180° | 0.068 |
| 5 | C1-C2-C3-O4 139°; C2-C3-O4-C5 -67°; C3-O4-C5-C6 -153°; C5-C6-O7-H16 -2°; C2-C3-S8-C9 -179° | 0.080 |